**Electron affinities of radicals, calculated (gas phase, 298.15 K, machine-learned potential, ±1.7 kJ/mol)**

radical: anion, electron affinity (kJ/mol)
CCB([O])O: CCB([O-])O, 286.3
C[CH]C#N: C[CH-]C#N, 120.3
C[CH]C(=O)O: C[CH-]C(=O)O, 150.1
CCC([O])=O: CCC(=O)[O-], 318.2
C[CH]C(C)=O: C[CH-]C(C)=O, 151.3
[CH2]C(=O)CC: [CH2-]C(=O)CC, 172.1
CC[CH]C(C)=O: CC[CH-]C(C)=O, 160.9
[CH2]C(=O)CCC: [CH2-]C(=O)CCC, 177.9
CC[CH]C=O: CC[CH-]C=O, 164.9